Calculated proton affinities of OCCC1C=CC1 (gas phase, 298.15 K, ±0.4 kcal/mol)

ion formed       atom  proton affinity (kcal/mol)
[OH2+]CCC1C=CC1  O     196.6